**Reaction enthalpies from bond strengths (computed, isolated molecules, 298.15 K, bond dissociation enthalpies in kJ/mol, machine-learned potential, ±2 kJ/mol)**

CC(=O)C1COC(Cl)C1 + O (water) -> CC(=O)C1COC(O)C1 + Cl (hydrogen chloride); broken C-Cl in CC(=O)C1COC(Cl)C1 350.9, O-H in O (water) 496.4; formed C-O in CC(=O)C1COC(O)C1 417.5, Cl-H in Cl (hydrogen chloride) 431.1; ΔH 847.3 - 848.6 = -1.3 kJ/mol

CC(=O)C1COC(S(C)(=O)=O)C1 + ClCl (chlorine) -> CS(=O)(=O)C1CC(Cl)CO1 + CC(=O)Cl (acetyl chloride); broken C-C in CC(=O)C1COC(S(C)(=O)=O)C1 342.2, Cl-Cl in ClCl (chlorine) 242.0; formed C-Cl in CS(=O)(=O)C1CC(Cl)CO1 347.2, C-Cl in CC(=O)Cl (acetyl chloride) 352.4; ΔH 584.2 - 699.6 = -115.4 kJ/mol